**Tautomers (computed, isolated molecules, 298.15 K, ±2 kJ/mol)**

| tautomer A | tautomer B | ΔH (A to B) (kJ/mol) | ΔG (A to B) (kJ/mol) |
| --- | --- | --- | --- |
| N=C(O)Cc1ccccc1 | NC(O)=Cc1ccccc1 | 39 | 39 |
| N=C(O)Cc1ccccc1 | NC(=O)Cc1ccccc1 | -46 | -48 |
| CC(=O)NCCC(C)C#N | C=C(O)NCCC(C)C#N | 109 | 112 |
| CC(=O)NCCC(C)C#N | CC(O)=NCCC(C)C#N | 50 | 53 |
| CS(=O)(=O)CC(=O)Nc1cccc(O)c1 | CS(=O)(=O)CC(O)=Nc1cccc(O)c1 | 53 | 54 |
| CS(=O)(=O)CC(=O)Nc1cccc(O)c1 | CS(=O)(=O)CC(O)=NC1=CC(=O)CC=C1 | 125 | 121 |
| CS(=O)(=O)CC(=O)Nc1cccc(O)c1 | CS(=O)(=O)CC(=O)NC1=CC(=O)CC=C1 | 71 | 68 |
| CS(=O)(=O)CC(=O)Nc1cccc(O)c1 | CS(=O)(=O)C=C(O)N=C1C=CC=C(O)C1 | 168 | 167 |
| CC(=O)Oc1cnccc1C=O | C=C(O)Oc1cnccc1C=O | 105 | 104 |